Bonds broken and formed (computed, isolated molecules, 298.15 K, bond dissociation enthalpies in kJ/mol, machine-learned potential, ±3 kJ/mol)

COc1cccc2ccc(C#N)cc12 + hydrogen chloride (Cl) -> chloromethane (CCl) + N#Cc1ccc2cccc(O)c2c1: ΔH -10.4 kJ/mol
  broken: C-O in COc1cccc2ccc(C#N)cc12 255.0, Cl-H in hydrogen chloride (Cl) 431.1
  formed: C-Cl in chloromethane (CCl) 349.7, O-H in N#Cc1ccc2cccc(O)c2c1 346.8

COc1cccc2ccc(C)cc12 + chlorine (ClCl) -> hydrogen chloride (Cl) + Cc1ccc2cccc(OCCl)c2c1: ΔH -114.9 kJ/mol
  broken: H-C in COc1cccc2ccc(C)cc12 409.1, Cl-Cl in chlorine (ClCl) 242.0
  formed: H-Cl in hydrogen chloride (Cl) 431.1, C-Cl in Cc1ccc2cccc(OCCl)c2c1 334.9

COc1cccc2ccc(C=O)cc12 + chlorine (ClCl) -> O=Cc1ccc2cccc(OCCl)c2c1 + hydrogen chloride (Cl): ΔH -123.2 kJ/mol
  broken: C-H in COc1cccc2ccc(C=O)cc12 410.9, Cl-Cl in chlorine (ClCl) 242.0
  formed: C-Cl in O=Cc1ccc2cccc(OCCl)c2c1 345.0, H-Cl in hydrogen chloride (Cl) 431.1